# Heats of reaction, calculated (isolated molecules, 298.15 K, ±3 kJ/mol)

reaction	type	ΔH (kJ/mol)	Gibbs energy of reaction (kJ/mol)
CC(=O)OC1CC(O)CCC1=O + C#N (hydrogen cyanide) = CC(=O)OC1CC(O)CCC1(O)C#N	addition of hydrogen cyanide to the carbonyl group	-61.7	-12.2
CC(=O)OC1CC(O)CCC1=O = CC(=O)OC1CC=CCC1=O + O (water)	loss of water	42.0	-6.6
CCCc1ccc(C#N)cc1 + O[N+](=O)[O-] (nitric acid) = CCCc1ccc(C#N)c([N+](=O)[O-])c1 + O (water)	nitration of the aromatic ring with nitric acid	-100.1	-93.6
CCCc1ccc(C#N)cc1 + ClCl (chlorine) = N#Cc1ccc(CCCCl)cc1 + Cl (hydrogen chloride)	chlorination of a saturated carbon	-122.7	-117.5
N#Cc1cccc(S)c1 + O[N+](=O)[O-] (nitric acid) = N#Cc1ccc([N+](=O)[O-])c(S)c1 + O (water)	nitration of the aromatic ring with nitric acid	-104.3	-96.6
N#Cc1cccc(S)c1 + O (water) = NC(=O)c1cccc(S)c1	addition of water to the C≡N bond	-74.0	-26.4